# Calculated bond dissociation enthalpies of O=C(CS)c1cccc(-c2ccccc2)c1 (isolated molecules, 298.15 K, from a machine-learned potential, ±3 kJ/mol)

{"bond": "C-S", "radicals_formed": "[CH2]C(=O)c1cccc(-c2ccccc2)c1 + [SH] (sulfanyl radical)", "bond_dissociation_enthalpy_kj_per_mol": 286}
{"bond": "C-C", "radicals_formed": "O=[C]c1cccc(-c2ccccc2)c1 + [CH2]S", "bond_dissociation_enthalpy_kj_per_mol": 323}
{"bond": "C-H", "radicals_formed": "O=C([CH]S)c1cccc(-c2ccccc2)c1 + [H] (hydrogen atom)", "bond_dissociation_enthalpy_kj_per_mol": 340}
{"bond": "S-H", "radicals_formed": "O=C(C[S])c1cccc(-c2ccccc2)c1 + [H] (hydrogen atom)", "bond_dissociation_enthalpy_kj_per_mol": 366}
{"bond": "C-C", "radicals_formed": "O=[C]CS + [c]1cccc(-c2ccccc2)c1", "bond_dissociation_enthalpy_kj_per_mol": 411}
{"bond": "C-H", "radicals_formed": "O=C(CS)c1[c]c(-c2ccccc2)ccc1 + [H] (hydrogen atom)", "bond_dissociation_enthalpy_kj_per_mol": 465}
{"bond": "C-H", "radicals_formed": "O=C(CS)c1[c]ccc(-c2ccccc2)c1 + [H] (hydrogen atom)", "bond_dissociation_enthalpy_kj_per_mol": 469}
{"bond": "C-H", "radicals_formed": "O=C(CS)c1cccc(-c2[c]cccc2)c1 + [H] (hydrogen atom)", "bond_dissociation_enthalpy_kj_per_mol": 471}
{"bond": "C-H", "radicals_formed": "O=C(CS)c1cccc(-c2c[c]ccc2)c1 + [H] (hydrogen atom)", "bond_dissociation_enthalpy_kj_per_mol": 472}
{"bond": "C-H", "radicals_formed": "O=C(CS)c1c[c]cc(-c2ccccc2)c1 + [H] (hydrogen atom)", "bond_dissociation_enthalpy_kj_per_mol": 472}
{"bond": "C-H", "radicals_formed": "O=C(CS)c1cc[c]c(-c2ccccc2)c1 + [H] (hydrogen atom)", "bond_dissociation_enthalpy_kj_per_mol": 472}
{"bond": "C-H", "radicals_formed": "O=C(CS)c1cccc(-c2cc[c]cc2)c1 + [H] (hydrogen atom)", "bond_dissociation_enthalpy_kj_per_mol": 473}
{"bond": "C-C", "radicals_formed": "O=C(CS)c1c[c]ccc1 + [c]1ccccc1 (phenyl radical)", "bond_dissociation_enthalpy_kj_per_mol": 496}